Isomers, calculated (isolated molecules, 298.15 K):

C11H9N5OS (±0.8 kcal/mol):

isomer: enthalpy above the lowest of these (kcal/mol)
CC(=O)[C@H]1c2nnsc2N1/C=C\c1ccncn1: 44.9
CSc1ncnc2ccc(Nc3conn3)cc12: 0.0

C7H15NO (±0.4 kcal/mol):

C/C=C/N(C)CCOC: 36.4
CCCO/C=C/N(C)C: 36.1
COCC/N=C/C(C)C: 25.7
C/C=C/N(C)CCCO: 25.0
CC(C)CC(=O)CCN: 0.0

C13H14N6O (±0.3 kcal/mol):

C#C[C@H]1CNCC[C@@H]1NC(=O)c1ccnc2nn[nH]c12: 1.5
C#C[C@H]1CNCC[C@H]1NC(=O)c1ccnc2nn[nH]c12: 0.0

C10H20BrN3OS (±0.3 kcal/mol):

CN(C)[C@H]1CN(CO)C[C@]2(Br)CSCN[C@H]12: 4.2
CN(C)[C@H]1CN(CO)C[C@]2(Br)CSCN[C@@H]12: 3.6
CN(C)[C@H]1CN(CO)C[C@@]2(Br)CSCN[C@@H]12: 1.0
CN(C)[C@H]1CN(CO)C[C@@]2(Br)CSCN[C@H]12: 0.0